Computed electron affinities of radicals (gas phase, 298.15 K, machine-learned potential, ±1.8 kJ/mol)

radical	anion	electron affinity (kJ/mol)
COOCC([NH])=O	COOCC([NH-])=O	288.4
COOCC[NH]	COOCC[NH-]	89.0
COOCC[O]	COOCC[O-]	195.0